Bond lengths and angles (calculated, isolated molecules, atoms numbered as in the SMILES, hydrogens last)

CP(C)[C@@H]1CNC[C@@]2(S(C)(=O)=O)CNCCc3ncoc3[C@@H]12:

| bond | length (Å) |
| --- | --- |
| C1-P2 | 1.839 |
| P2-C3 | 1.839 |
| P2-C4 | 1.868 |
| C4-C5 | 1.521 |
| C5-N6 | 1.457 |
| N6-C7 | 1.455 |
| C7-C8 | 1.542 |
| C8-S9 | 1.828 |
| S9-C10 | 1.766 |
| S9=O11 | 1.440 |
| S9=O12 | 1.440 |
| C8-C13 | 1.541 |
| C13-N14 | 1.458 |
| N14-C15 | 1.454 |
| C15-C16 | 1.530 |
| C16-C17 | 1.488 |
| C17:N18 | 1.393 |
| N18:C19 | 1.289 |
| C19:O20 | 1.349 |
| O20:C21 | 1.376 |
| C21-C22 | 1.495 |
| C22-C4 | 1.553 |
| C22-C8 | 1.552 |
| C21:C17 | 1.356 |

| angle | value (degrees) |
| --- | --- |
| C1-P2-C3 | 99.5 |
| C1-P2-C4 | 100.4 |
| C3-P2-C4 | 102.1 |
| P2-C4-C5 | 116.3 |
| P2-C4-C22 | 109.5 |
| C5-C4-C22 | 111.6 |
| C4-C5-N6 | 108.8 |
| C5-N6-C7 | 109.5 |
| N6-C7-C8 | 108.8 |
| C7-C8-S9 | 102.5 |
| C7-C8-C13 | 108.7 |
| C7-C8-C22 | 108.2 |
| S9-C8-C13 | 109.0 |
| S9-C8-C22 | 111.4 |

CP(C)[C@@H]1CNC[C@@]2(S(C)(=O)=O)CNCCc3ncoc3[C@H]12:

| bond | length (Å) |
| --- | --- |
| C1-P2 | 1.838 |
| P2-C3 | 1.841 |
| P2-C4 | 1.896 |
| C4-C5 | 1.534 |
| C5-N6 | 1.451 |
| N6-C7 | 1.445 |
| C7-C8 | 1.555 |
| C8-S9 | 1.820 |
| S9-C10 | 1.761 |
| S9=O11 | 1.442 |
| S9=O12 | 1.440 |
| C8-C13 | 1.544 |
| C13-N14 | 1.456 |
| N14-C15 | 1.454 |
| C15-C16 | 1.532 |
| C16-C17 | 1.486 |
| C17:N18 | 1.392 |
| N18:C19 | 1.289 |
| C19:O20 | 1.350 |
| O20:C21 | 1.374 |
| C21-C22 | 1.497 |
| C22-C4 | 1.548 |
| C22-C8 | 1.555 |
| C21:C17 | 1.356 |

| angle | value (degrees) |
| --- | --- |
| C1-P2-C3 | 97.7 |
| C1-P2-C4 | 105.0 |
| C3-P2-C4 | 96.9 |
| P2-C4-C5 | 116.1 |
| P2-C4-C22 | 117.1 |
| C5-C4-C22 | 107.2 |
| C4-C5-N6 | 114.3 |
| C5-N6-C7 | 112.2 |
| N6-C7-C8 | 117.3 |
| C7-C8-S9 | 105.3 |
| C7-C8-C13 | 105.9 |
| C7-C8-C22 | 107.5 |
| S9-C8-C13 | 106.9 |
| S9-C8-C22 | 118.1 |

CP(C)[C@@H]1CNC[C@]2(S(C)(=O)=O)CNCCc3ncoc3[C@H]12:

| bond | length (Å) |
| --- | --- |
| C1-P2 | 1.839 |
| P2-C3 | 1.839 |
| P2-C4 | 1.859 |
| C4-C5 | 1.535 |
| C5-N6 | 1.460 |
| N6-C7 | 1.448 |
| C7-C8 | 1.544 |
| C8-S9 | 1.824 |
| S9-C10 | 1.769 |
| S9=O11 | 1.441 |
| S9=O12 | 1.439 |
| C8-C13 | 1.542 |
| C13-N14 | 1.457 |
| N14-C15 | 1.456 |
| C15-C16 | 1.537 |
| C16-C17 | 1.488 |
| C17:N18 | 1.394 |
| N18:C19 | 1.289 |
| C19:O20 | 1.349 |
| O20:C21 | 1.375 |
| C21-C22 | 1.489 |
| C22-C4 | 1.540 |
| C22-C8 | 1.559 |
| C21:C17 | 1.355 |

| angle | value (degrees) |
| --- | --- |
| C1-P2-C3 | 98.5 |
| C1-P2-C4 | 98.8 |
| C3-P2-C4 | 98.3 |
| P2-C4-C5 | 111.8 |
| P2-C4-C22 | 111.2 |
| C5-C4-C22 | 111.5 |
| C4-C5-N6 | 113.5 |
| C5-N6-C7 | 112.3 |
| N6-C7-C8 | 116.4 |
| C7-C8-S9 | 110.2 |
| C7-C8-C13 | 108.9 |
| C7-C8-C22 | 110.6 |
| S9-C8-C13 | 108.0 |
| S9-C8-C22 | 107.0 |

CP(C)[C@@H]1CNC[C@@H]2CCCCCC[C@]21/C=N/O:

| bond | length (Å) |
| --- | --- |
| C1-P2 | 1.841 |
| P2-C3 | 1.840 |
| P2-C4 | 1.872 |
| C4-C5 | 1.522 |
| C5-N6 | 1.456 |
| N6-C7 | 1.450 |
| C7-C8 | 1.528 |
| C8-C9 | 1.546 |
| C9-C10 | 1.529 |
| C10-C11 | 1.524 |
| C11-C12 | 1.528 |
| C12-C13 | 1.544 |
| C13-C14 | 1.532 |
| C14-C15 | 1.540 |
| C15-C16 | 1.503 |
| C16=N17 | 1.273 |
| N17-O18 | 1.409 |
| C15-C4 | 1.567 |
| C15-C8 | 1.555 |

| angle | value (degrees) |
| --- | --- |
| C1-P2-C3 | 98.7 |
| C1-P2-C4 | 103.4 |
| C3-P2-C4 | 99.0 |
| P2-C4-C5 | 114.5 |
| P2-C4-C15 | 112.9 |
| C5-C4-C15 | 113.0 |
| C4-C5-N6 | 108.9 |
| C5-N6-C7 | 109.0 |
| N6-C7-C8 | 111.6 |
| C7-C8-C9 | 107.3 |
| C7-C8-C15 | 113.3 |
| C9-C8-C15 | 114.4 |
| C8-C9-C10 | 114.5 |
| C9-C10-C11 | 114.3 |

CP(C)[C@@H]1CNC[C@@H]2CCCCCC[C@]21/C=N\O:

| bond | length (Å) |
| --- | --- |
| C1-P2 | 1.840 |
| P2-C3 | 1.842 |
| P2-C4 | 1.874 |
| C4-C5 | 1.530 |
| C5-N6 | 1.457 |
| N6-C7 | 1.453 |
| C7-C8 | 1.536 |
| C8-C9 | 1.532 |
| C9-C10 | 1.532 |
| C10-C11 | 1.535 |
| C11-C12 | 1.528 |
| C12-C13 | 1.528 |
| C13-C14 | 1.539 |
| C14-C15 | 1.547 |
| C15-C16 | 1.519 |
| C16=N17 | 1.277 |
| N17-O18 | 1.402 |
| C15-C4 | 1.564 |
| C15-C8 | 1.559 |

| angle | value (degrees) |
| --- | --- |
| C1-P2-C3 | 98.7 |
| C1-P2-C4 | 102.9 |
| C3-P2-C4 | 98.6 |
| P2-C4-C5 | 114.2 |
| P2-C4-C15 | 115.8 |
| C5-C4-C15 | 111.5 |
| C4-C5-N6 | 113.8 |
| C5-N6-C7 | 110.7 |
| N6-C7-C8 | 115.5 |
| C7-C8-C9 | 107.6 |
| C7-C8-C15 | 112.6 |
| C9-C8-C15 | 116.2 |
| C8-C9-C10 | 119.0 |
| C9-C10-C11 | 115.0 |

CP(C)[C@@H]1CNC[C@H]2CCCCCC[C@@]21/C=N/O:

| bond | length (Å) |
| --- | --- |
| C1-P2 | 1.837 |
| P2-C3 | 1.844 |
| P2-C4 | 1.883 |
| C4-C5 | 1.526 |
| C5-N6 | 1.455 |
| N6-C7 | 1.462 |
| C7-C8 | 1.530 |
| C8-C9 | 1.536 |
| C9-C10 | 1.542 |
| C10-C11 | 1.526 |
| C11-C12 | 1.524 |
| C12-C13 | 1.531 |
| C13-C14 | 1.543 |
| C14-C15 | 1.545 |
| C15-C16 | 1.506 |
| C16=N17 | 1.272 |
| N17-O18 | 1.411 |
| C15-C4 | 1.564 |
| C15-C8 | 1.543 |

| angle | value (degrees) |
| --- | --- |
| C1-P2-C3 | 96.9 |
| C1-P2-C4 | 101.3 |
| C3-P2-C4 | 100.1 |
| P2-C4-C5 | 111.7 |
| P2-C4-C15 | 112.0 |
| C5-C4-C15 | 109.1 |
| C4-C5-N6 | 108.7 |
| C5-N6-C7 | 111.0 |
| N6-C7-C8 | 110.5 |
| C7-C8-C9 | 110.4 |
| C7-C8-C15 | 111.9 |
| C9-C8-C15 | 116.3 |
| C8-C9-C10 | 115.4 |
| C9-C10-C11 | 115.5 |